Computed proton affinities (isolated molecules, 298.15 K, machine-learned potential, ±1.9 kJ/mol)

**O=C(Br)CS**

ion formed: atom, proton affinity (kJ/mol)
[OH+]=C(Br)CS: O, 757.9

**C=CC1CCCCN1**

C=CC1CCCC[NH2+]1: N, 959.1

**O=C1CCC(F)CC1S**

[OH+]=C1CCC(F)CC1S: O, 833.1
O=C1CCC(F)CC1[SH2+]: S, 798.7

**CC(=C[N+](=O)[O-])CC#N**

CC(=C[N+](=O)[O-])CC#[NH+]: N, 791.2

**O=[N+]([O-])C1CCCO1**

O=[N+]([O-])C1CCC[OH+]1: O, 776.6

**CCc1coc(Br)n1**

CCc1coc(Br)[nH+]1: N, 889.7

**NC(=O)CO[N+](=O)[O-]**

NC(=[OH+])CO[N+](=O)[O-]: O, 825.6

**CC(O)[Si](C)(C)C**

CC([OH2+])[Si](C)(C)C: O, 820.7

**Sn1cccc1**

[SH2+]n1cccc1: S, 720.6

**CN(C)CC(C)(C)Cl**

C[NH+](C)CC(C)(C)Cl: N, 959.7